Calculated electron affinities of radicals (gas phase, 298.15 K, ±0.5 kcal/mol)

radical,anion,electron affinity (kcal/mol)
[O]N=C(C=O)CC(F)(F)F,O=CC(CC(F)(F)F)=N[O-],66.3